Calculated reaction thermochemistry (gas phase, 298.15 K, from a machine-learned potential, ±0.7 kcal/mol):

reaction: reaction enthalpy (kcal/mol)
O=C(O)C1CC(Cl)OC1=O + CN ⇌ CNC(=O)C1CC(Cl)OC1=O + O: -11.1
O=C(O)C1CC(Cl)OC1=O ⇌ O=C1CCC(Cl)O1 + O=C=O: -8.9
O=C(O)C1CC(Cl)OC1=O + CO ⇌ COC(=O)C1CC(Cl)OC1=O + O: -5.5
O=C(O)C1CC(Cl)OC1=O ⇌ O=C(O)C1C=COC1=O + Cl: 16.7
O=C(O)C1CC(Cl)OC1=O + ClCl ⇌ O=C(O)C1C(=O)OC(Cl)C1Cl + Cl: -25.3
O=C(O)C1CC(Cl)OC1=O + C ⇌ CC1CC(Cl)OC1=O + O=CO: 5.5
O=C(O)C1CC(Cl)OC1=O + ClCl ⇌ O=C(O)C1CC(Cl)(Cl)OC1=O + Cl: -24.8
O=C(O)C1CC(Cl)OC1=O + O ⇌ O=C(O)C1CC(O)OC1=O + Cl: -3.2